Computed acidities (gas phase, 298.15 K, ±0.6 kcal/mol):

O=P(O)(O)OC1CCCC1Cc1ccccc1:

ion formed: atom | deprotonation enthalpy (kcal/mol)
- O=P([O-])(O)OC1CCCC1Cc1ccccc1: O | 327.0

O=P(O)(O)OC1CCCC1S:

- O=P([O-])(O)OC1CCCC1S: O | 324.7
- O=P(O)(O)OC1CCCC1[S-]: S | 328.6

O=S(=O)(O)OC1CCCC1Cc1ccccc1:

- O=S(=O)([O-])OC1CCCC1Cc1ccccc1: O | 312.0

O=S(=O)(O)OC1CCCC1c1ccccc1:

- O=S(=O)([O-])OC1CCCC1c1ccccc1: O | 311.9